**Calculated bonds broken and formed (isolated molecules, 298.15 K, bond dissociation enthalpies in kcal/mol, machine-learned potential, ±0.5 kcal/mol)**

COC(=O)CC=NCC(N)=O + N → NCC(N)=O + COC(=O)CC=N: ΔH 6.5 kcal/mol
  broken: C-N in COC(=O)CC=NCC(N)=O 74.0, N-H in N 107.2
  formed: C-N in NCC(N)=O 84.2, N-H in COC(=O)CC=N 90.5

C=CCC(=O)c1cccc(OC)c1 + O → COc1cccc(O)c1 + C=CCC=O: ΔH 16.6 kcal/mol
  broken: C-C in C=CCC(=O)c1cccc(OC)c1 98.3, O-H in O 118.6
  formed: C-O in COc1cccc(O)c1 111.5, C-H in C=CCC=O 88.8

CC(=O)CC1CC(=O)OC1=O + O → CO + O=CCC1CC(=O)OC1=O: ΔH 23.0 kcal/mol
  broken: C-C in CC(=O)CC1CC(=O)OC1=O 87.1, O-H in O 118.6
  formed: C-O in CO 91.8, C-H in O=CCC1CC(=O)OC1=O 90.9

NC(=O)CB(O)O + Cl → NCl + O=CCB(O)O: ΔH 53.0 kcal/mol
  broken: N-C in NC(=O)CB(O)O 101.6, Cl-H in Cl 103.0
  formed: N-Cl in NCl 61.3, C-H in O=CCB(O)O 90.3